## Computed acidities of C=CC(N)C(=O)OCCc1ccccc1 (isolated molecules, 298.15 K, ±3 kJ/mol)

{"ion_formed": "C=C[C-](N)C(=O)OCCc1ccccc1", "atom": "C", "deprotonation_enthalpy_kj_per_mol": 1465}
{"ion_formed": "C=CC([NH-])C(=O)OCCc1ccccc1", "atom": "N", "deprotonation_enthalpy_kj_per_mol": 1584}